Calculated bond strengths (isolated molecules, 298.15 K, from a machine-learned potential, ±0.5 kcal/mol)

CS(=O)(=O)c1nc([N+](=O)[O-])co1

bond	radicals formed	bond dissociation enthalpy (kcal/mol)
C-N	CS(=O)(=O)c1n[c]co1 + O=[N+][O-]	72.7
C-S	[CH3] (methyl radical) + O=[N+]([O-])c1coc([S](=O)=O)n1	77.5
C-S	C[S](=O)=O + O=[N+]([O-])c1co[c]n1	80.5
C-H	[CH2]S(=O)(=O)c1nc([N+](=O)[O-])co1 + [H] (hydrogen atom)	105.5
C-H	CS(=O)(=O)c1nc([N+](=O)[O-])[c]o1 + [H] (hydrogen atom)	124.6

CC(=O)Oc1ncccc1C

bond	radicals formed	bond dissociation enthalpy (kcal/mol)
C-O	C[C]=O (acetyl radical) + Cc1cccnc1[O]	79.0
C-H	[CH2]c1cccnc1OC(C)=O + [H] (hydrogen atom)	90.9
C-C	[CH3] (methyl radical) + Cc1cccnc1O[C]=O	92.7
C-H	[CH2]C(=O)Oc1ncccc1C + [H] (hydrogen atom)	98.7
C-O	CC([O])=O + Cc1[c]nccc1	99.0
C-C	CC(=O)Oc1[c]cccn1 + [CH3] (methyl radical)	105.9
C-H	CC(=O)Oc1n[c]ccc1C + [H] (hydrogen atom)	108.7
C-H	CC(=O)Oc1ncc[c]c1C + [H] (hydrogen atom)	112.6
C-H	CC(=O)Oc1nc[c]cc1C + [H] (hydrogen atom)	114.0

COc1ccc(C=CC2CC2)cc1

bond	radicals formed	bond dissociation enthalpy (kcal/mol)
C-O	[CH3] (methyl radical) + [O]c1ccc(C=CC2CC2)cc1	60.0
C-H	COc1ccc(C=C[C]2CC2)cc1 + [H] (hydrogen atom)	91.1
C-H	[CH2]Oc1ccc(C=CC2CC2)cc1 + [H] (hydrogen atom)	97.4
C-O	C[O] (methoxy radical) + [c]1ccc(C=CC2CC2)cc1	103.0
C-H	COc1ccc([C]=CC2CC2)cc1 + [H] (hydrogen atom)	104.5
C-H	COc1ccc(C=CC2[CH]C2)cc1 + [H] (hydrogen atom)	108.3
C-H	COc1ccc(C=[C]C2CC2)cc1 + [H] (hydrogen atom)	108.4
C-C	[CH]=Cc1ccc(OC)cc1 + [CH]1CC1	110.9
C-H	COc1c[c]c(C=CC2CC2)cc1 + [H] (hydrogen atom)	112.8
C-H	COc1[c]cc(C=CC2CC2)cc1 + [H] (hydrogen atom)	113.6
C-C	COc1cc[c]cc1 + [CH]=CC1CC1	117.8

CC(=O)NC=[N+]=[N-]

bond	radicals formed	bond dissociation enthalpy (kcal/mol)
C-N	C[C]=O (acetyl radical) + [N-]=[N+]=C[NH]	59.9
N-H	CC(=O)[N]C=[N+]=[N-] + [H] (hydrogen atom)	76.8
C-H	CC(=O)N[C]=[N+]=[N-] + [H] (hydrogen atom)	85.0
C-N	CC([NH])=O + [CH]=[N+]=[N-]	88.0
C-C	[CH3] (methyl radical) + [N-]=[N+]=CN[C]=O	89.0
C-H	[CH2]C(=O)NC=[N+]=[N-] + [H] (hydrogen atom)	98.9

C=CCNC(=O)c1cccc(C2CC2)c1

bond	radicals formed	bond dissociation enthalpy (kcal/mol)
C-H	C=C[CH]NC(=O)c1cccc(C2CC2)c1 + [H] (hydrogen atom)	78.8
C-N	[CH2]C=C (allyl radical) + [NH]C(=O)c1cccc(C2CC2)c1	79.6
C-C	[CH]=C (vinyl radical) + [CH2]NC(=O)c1cccc(C2CC2)c1	93.2
C-N	C=CC[NH] + O=[C]c1cccc(C2CC2)c1	96.4
C-H	C=CCNC(=O)c1cccc([C]2CC2)c1 + [H] (hydrogen atom)	98.1
C-C	C=CCN[C]=O + [c]1cccc(C2CC2)c1	101.3
N-H	C=CC[N]C(=O)c1cccc(C2CC2)c1 + [H] (hydrogen atom)	106.3
C-H	C=[C]CNC(=O)c1cccc(C2CC2)c1 + [H] (hydrogen atom)	109.0
C-H	C=CCNC(=O)c1cccc(C2[CH]C2)c1 + [H] (hydrogen atom)	109.1
C-H	C=CCNC(=O)c1[c]ccc(C2CC2)c1 + [H] (hydrogen atom)	111.0
C-H	C=CCNC(=O)c1[c]c(C2CC2)ccc1 + [H] (hydrogen atom)	111.1
C-H	[CH]=CCNC(=O)c1cccc(C2CC2)c1 + [H] (hydrogen atom)	111.7
C-H	C=CCNC(=O)c1cc[c]c(C2CC2)c1 + [H] (hydrogen atom)	112.4
C-H	C=CCNC(=O)c1c[c]cc(C2CC2)c1 + [H] (hydrogen atom)	112.7
C-C	C=CCNC(=O)c1c[c]ccc1 + [CH]1CC1	113.1

C#CCN1CC1

bond	radicals formed	bond dissociation enthalpy (kcal/mol)
C-N	C#C[CH2] + C1C[N]1	66.6
C-H	C#C[CH]N1CC1 + [H] (hydrogen atom)	84.8
C-H	C#CCN1[CH]C1 + [H] (hydrogen atom)	104.8
C-C	[C]#C + [CH2]N1CC1	119.5
C-H	[C]#CCN1CC1 + [H] (hydrogen atom)	132.9